Vibrations of CN[C@@H]1S[C@H]1C(C)=O, C5H9NOS, calculated (isolated molecules, harmonic)

Vibrational wavenumbers, cm⁻¹: 49, 93, 119, 141, 168, 208, 263, 313, 388, 496, 522, 556, 605, 696, 754, 869, 952, 994, 1011, 1049, 1070, 1131, 1158, 1188, 1211, 1276, 1327, 1395, 1440, 1466, 1474, 1485, 1500, 1513, 1544, 1774, 3002, 3044, 3098, 3114, 3138, 3142, 3167, 3193, 3541
Zero-point energy: 86.7 kcal/mol
Entropy at 298.15 K (vibrations below 60 cm^-1 counted as 60): 401.0 J/(mol K)
Rotational constants (GHz): 3.357, 1.013, 0.894